## Proton affinities, calculated (isolated molecules, 298.15 K, ±0.02 eV)

### CC(C)OC(=O)CC(N)=O

ion formed: atom; proton affinity (eV)
CC(C)OC(=O)CC(N)=[OH+]: O; 9.423

### CC(C)OC(=O)CC1CC1

CC(C)OC(=[OH+])CC1CC1: O; 9.062
CC(C)[OH+]C(=O)CC1CC1: O; 8.287

### CC(C)OC(=O)CC1CCC1

CC(C)OC(=[OH+])CC1CCC1: O; 8.979
CC(C)[OH+]C(=O)CC1CCC1: O; 8.122

### CC(C)OC(=O)CC=O

CC(C)OC(=[OH+])CC=O: O; 9.004
CC(C)[OH+]C(=O)CC=O: O; 8.399